Reaction thermochemistry (calculated, isolated molecules, 298.15 K, ±0.5 kcal/mol)

reaction: type | ΔH (kcal/mol)
COCP(C)C + chlorine, ClCl = COC(Cl)P(C)C + hydrogen chloride, Cl: chlorination of a saturated carbon | -32.7